**Computed effects of one substituent (isolated molecules, 298.15 K, ±2 kJ/mol)**

Bond dissociation enthalpy

| substituent | molecule | product | bond dissociation enthalpy (kJ/mol) |
| --- | --- | --- | --- |
| methyl | CCC(O)CN(C)C | CC[CH]CN(C)C + [OH] | 410.3 |
| acetamido | CC(=O)NCC(O)CN(C)C | CC(=O)NC[CH]CN(C)C + [OH] | 410.2 |
| chloro | CN(C)CC(O)CCl | CN(C)C[CH]CCl + [OH] | 401.5 |
| methylsulfonyl | CN(C)CC(O)CS(C)(=O)=O | CN(C)C[CH]CS(C)(=O)=O + [OH] | 405.2 |
| nitro | CN(C)CC(O)C[N+](=O)[O-] | CN(C)C[CH]C[N+](=O)[O-] + [OH] | 402.9 |

Hydration of the carbonyl group with O

| substituent | molecule | product | reaction enthalpy (kJ/mol) |
| --- | --- | --- | --- |
| hydroxy | N#CCC(=O)CO | N#CCC(O)(O)CO | -39.2 |
| aminomethyl | N#CCC(=O)CCN | N#CCC(O)(O)CCN | -45.6 |
| acetoxy | CC(=O)OCC(=O)CC#N | CC(=O)OCC(O)(O)CC#N | -44.6 |
| acetamido | CC(=O)NCC(=O)CC#N | CC(=O)NCC(O)(O)CC#N | -46.9 |
| cyano | N#CCC(=O)CC#N | N#CCC(O)(O)CC#N | -42.4 |

Proton affinity

| substituent | molecule | product | proton affinity (kJ/mol) |
| --- | --- | --- | --- |
| nitro | CC(=O)C1CCN([N+](=O)[O-])C1 | CC(=O)C1CC[NH+]([N+](=O)[O-])C1 | 851.4 |
| fluoro | CC(=O)C1CCN(F)C1 | CC(=O)C1CC[NH+](F)C1 | 893.1 |
| methoxy | CON1CCC(C(C)=O)C1 | CO[NH+]1CCC(C(C)=O)C1 | 950.5 |
| dimethylamino | CC(=O)C1CCN(N(C)C)C1 | CC(=O)C1CC[NH+](N(C)C)C1 | 986.1 |
| methylthio | CSN1CCC(C(C)=O)C1 | CS[NH+]1CCC(C(C)=O)C1 | 953.4 |